Vibrations, computed (isolated molecules, harmonic):

CO[C@H](CN)CF, C4H10FNO:

Frequencies (harmonic, cm-1): 66, 106, 120, 184, 228, 282, 321, 353, 379, 481, 640, 852, 895, 937, 950, 1048, 1071, 1104, 1144, 1173, 1188, 1194, 1254, 1275, 1294, 1358, 1389, 1437, 1437, 1486, 1497, 1505, 1513, 1519, 1654, 2995, 3014, 3017, 3075, 3084, 3092, 3140, 3147, 3510, 3596
Zero-point energy: 4.030 eV
Entropy at 298.15 K (vibrations below 60 cm^-1 counted as 60): 376.5 J/(mol K)
Rotational constants (GHz): 3.349, 2.008, 1.444

CO[C@H](CN)C[S@](C)=O, C5H13NO2S:

Frequencies (harmonic, cm-1): 46, 77, 104, 155, 178, 210, 217, 230, 278, 299, 340, 349, 365, 417, 495, 595, 690, 704, 816, 876, 914, 954, 965, 1016, 1027, 1082, 1094, 1137, 1156, 1169, 1185, 1212, 1258, 1306, 1318, 1335, 1363, 1393, 1424, 1438, 1457, 1474, 1480, 1501, 1512, 1521, 1673, 2983, 3004, 3011, 3043, 3057, 3069, 3092, 3126, 3140, 3149, 3159, 3485, 3589
Zero-point energy: 5.128 eV
Entropy at 298.15 K (vibrations below 60 cm^-1 counted as 60): 435.3 J/(mol K)
Rotational constants (GHz): 1.977, 0.956, 0.744

CO[C@H](CN)C[S@@](C)=O, C5H13NO2S:

Frequencies (harmonic, cm-1): 29, 64, 91, 101, 138, 198, 216, 226, 256, 266, 316, 345, 361, 396, 522, 613, 699, 744, 811, 863, 879, 916, 947, 964, 1031, 1070, 1109, 1122, 1151, 1173, 1189, 1222, 1232, 1269, 1331, 1354, 1384, 1397, 1420, 1438, 1455, 1476, 1482, 1491, 1507, 1517, 1667, 3010, 3014, 3040, 3042, 3048, 3074, 3091, 3113, 3145, 3145, 3157, 3502, 3589
Zero-point energy: 5.109 eV
Entropy at 298.15 K (vibrations below 60 cm^-1 counted as 60): 446.8 J/(mol K)
Rotational constants (GHz): 2.115, 0.842, 0.686

CO[C@H](CN)Cc1ccccc1, C10H15NO:

Frequencies (harmonic, cm-1): 33, 50, 69, 90, 128, 202, 210, 257, 270, 326, 353, 385, 412, 425, 507, 604, 627, 630, 713, 758, 823, 840, 863, 865, 928, 936, 976, 990, 1005, 1019, 1034, 1051, 1068, 1109, 1131, 1161, 1172, 1182, 1192, 1198, 1206, 1234, 1253, 1314, 1324, 1337, 1363, 1387, 1399, 1440, 1480, 1486, 1492, 1503, 1509, 1520, 1533, 1632, 1652, 1654, 2977, 3000, 3006, 3056, 3066, 3092, 3121, 3135, 3164, 3175, 3185, 3194, 3205, 3507, 3593
Zero-point energy: 6.434 eV
Entropy at 298.15 K (vibrations below 60 cm^-1 counted as 60): 457.3 J/(mol K)
Rotational constants (GHz): 1.750, 0.549, 0.456

CO[C@H](CN)Cc1ccco1, C8H13NO2:

Frequencies (harmonic, cm-1): 53, 55, 78, 106, 141, 180, 221, 264, 281, 327, 342, 360, 492, 545, 610, 664, 738, 749, 812, 828, 868, 877, 899, 903, 946, 1025, 1038, 1056, 1070, 1111, 1121, 1167, 1178, 1186, 1192, 1200, 1243, 1246, 1273, 1306, 1341, 1376, 1404, 1426, 1445, 1466, 1484, 1503, 1506, 1516, 1552, 1648, 1649, 2981, 3011, 3033, 3040, 3078, 3079, 3103, 3136, 3258, 3268, 3291, 3507, 3594
Zero-point energy: 5.607 eV
Entropy at 298.15 K (vibrations below 60 cm^-1 counted as 60): 443.2 J/(mol K)
Rotational constants (GHz): 2.489, 0.620, 0.578